Conformers, computed (gas phase, atoms numbered as in the SMILES, hydrogens last, ±0.4 kJ/mol):

C[S@](=O)[C@H](O)/C=C\C(=O)CF

conformer: shape | energy above the lowest (kJ/mol)
- 1: C1-S2-C4-O5 71°; S2-C4-O5-H16 36°; S2-C4-C6-C7 -83°; C6-C7-C8-O9 12°; C7-C8-C10-F11 -5°; hydrogen bond O5-H···O3 1.98 Å | 0.00
- 2: C1-S2-C4-O5 -168°; S2-C4-O5-H16 -82°; S2-C4-C6-C7 67°; C6-C7-C8-O9 39°; C7-C8-C10-F11 -12°; hydrogen bond O5-H···O9 1.75 Å | 5.37
- 3: C1-S2-C4-O5 71°; S2-C4-O5-H16 36°; S2-C4-C6-C7 -83°; C6-C7-C8-O9 14°; C7-C8-C10-F11 -179°; hydrogen bond O5-H···O3 1.97 Å | 7.46
- 4: C1-S2-C4-O5 -63°; S2-C4-O5-H16 -84°; S2-C4-C6-C7 101°; C6-C7-C8-O9 -4°; C7-C8-C10-F11 -6°; hydrogen bond O5-H···O9 1.69 Å | 9.44

C[S@](=O)[C@@H](O)/C=C/C(=O)CF

- 1: C1-S2-C4-O5 75°; S2-C4-O5-H16 32°; S2-C4-C6-C7 -114°; C6-C7-C8-O9 -1°; C7-C8-C10-F11 -3°; hydrogen bond O5-H···O3 1.94 Å | 0.00
- 2: C1-S2-C4-O5 158°; S2-C4-O5-H16 -44°; S2-C4-C6-C7 -109°; C6-C7-C8-O9 -2°; C7-C8-C10-F11 -1°; hydrogen bond O5-H···O3 2.16 Å | 4.68
- 3: C1-S2-C4-O5 76°; S2-C4-O5-H16 30°; S2-C4-C6-C7 -113°; C6-C7-C8-O9 -1°; C7-C8-C10-F11 -180°; hydrogen bond O5-H···O3 1.91 Å | 5.13
- 4: C1-S2-C4-O5 76°; S2-C4-O5-H16 31°; S2-C4-C6-C7 113°; C6-C7-C8-O9 1°; C7-C8-C10-F11 -1°; hydrogen bond O5-H···O3 1.93 Å | 5.64
- 5: C1-S2-C4-O5 158°; S2-C4-O5-H16 -44°; S2-C4-C6-C7 -108°; C6-C7-C8-O9 -2°; C7-C8-C10-F11 179°; hydrogen bond O5-H···O3 2.15 Å | 9.31

C[S@](=O)[C@@H](O)/C=C\C(=O)CF

- 1: C1-S2-C4-O5 86°; S2-C4-O5-H16 20°; S2-C4-C6-C7 74°; C6-C7-C8-O9 -8°; C7-C8-C10-F11 -3°; hydrogen bond O5-H···O3 1.82 Å | 0.00
- 2: C1-S2-C4-O5 44°; S2-C4-O5-H16 82°; S2-C4-C6-C7 -73°; C6-C7-C8-O9 -41°; C7-C8-C10-F11 16°; hydrogen bond O5-H···O9 1.74 Å | 11.78
- 3: C1-S2-C4-O5 149°; S2-C4-O5-H16 -39°; S2-C4-C6-C7 105°; C6-C7-C8-O9 -18°; C7-C8-C10-F11 3°; hydrogen bond O5-H···O3 2.00 Å | 12.25

CS[C@H]1CCN(CN)C(=O)C1

- 1: C1-S2-C3-C4 177°; C5-N6-C7-N8 -91°; N6-C7-N8-H22 58° | 0.00
- 2: C1-S2-C3-C4 71°; C5-N6-C7-N8 -92°; N6-C7-N8-H22 58° | 0.38
- 3: C1-S2-C3-C4 178°; C5-N6-C7-N8 110°; N6-C7-N8-H22 62° | 0.72
- 4: C1-S2-C3-C4 72°; C5-N6-C7-N8 -80°; N6-C7-N8-H22 -79° | 1.74
- 5: C1-S2-C3-C4 -61°; C5-N6-C7-N8 -90°; N6-C7-N8-H22 58° | 2.60

NS(=O)(=O)c1cccc(B(O)O)c1

- 1: H14-N1-S2-O3 -179°; N1-S2-C5-C6 -91°; C8-C9-B10-O11 180°; C9-B10-O11-H19 178°; C9-B10-O12-H20 179° | 0.00
- 2: H14-N1-S2-O3 126°; N1-S2-C5-C6 -95°; C8-C9-B10-O11 -179°; C9-B10-O11-H19 180°; C9-B10-O12-H20 180° | 0.52
- 3: H14-N1-S2-O3 -4°; N1-S2-C5-C6 83°; C8-C9-B10-O11 0°; C9-B10-O11-H19 179°; C9-B10-O12-H20 -180° | 0.65

CS(=O)(=O)[C@H]1CO[C@@H](C(F)(F)F)C1

- 1: C1-S2-C5-C6 -55°; O7-C8-C9-F10 -61° | 0.00
- 2: C1-S2-C5-C6 65°; O7-C8-C9-F10 59° | 3.52
- 3: C1-S2-C5-C6 179°; O7-C8-C9-F10 -62° | 3.77
- 4: C1-S2-C5-C6 -65°; O7-C8-C9-F10 -179° | 11.05